**Geometry of C[C@H](O)N1C[C@H](O)[C@H]2[C@@](C)(CC[C@@]2(CCO)N(C)c2c[nH]nn2)C1, C16H29N5O3, calculated (gas phase, Å, at the energy minimum)**

Rotational constants (GHz): 0.425, 0.149, 0.134

53
C[C@H](O)N1C[C@H](O)[C@H]2[C@@](C)(CC[C@@]2(CCO)N(C)c2c[nH]nn2)C1
H 2.415 -1.132 -0.089
H 2.771 1.025 0.485
H -0.389 0.900 2.948
H -0.191 1.765 -2.741
O -2.680 1.690 -4.026
C -1.952 -0.435 -4.933
H -0.253 2.243 1.830
H -0.911 -1.888 0.636
H -2.309 0.108 1.853
H 2.609 -2.395 3.547
H 0.049 -1.648 -1.857
C -1.382 0.113 -0.124
H 2.257 -2.495 0.996
H 3.202 -1.086 1.507
H -1.945 2.018 -4.549
H 2.784 0.598 2.974
C 2.309 -1.408 0.953
H -2.728 -0.402 -5.693
C -0.406 1.165 1.897
N -1.557 0.142 -2.565
H -0.032 1.673 -0.457
H -1.737 -1.472 -4.683
H 1.823 2.053 3.193
H 0.194 0.313 -3.693
O 0.918 -1.246 -1.777
H -1.590 -1.878 -1.006
C -2.162 0.643 -1.326
C 0.740 0.525 1.077
H -2.346 1.679 1.053
H 0.947 -3.015 5.407
C -1.619 -1.401 -0.026
C 2.552 1.575 2.541
C 1.988 1.419 1.139
H -3.399 -0.063 -3.403
N 0.747 -2.463 4.593
H -2.175 1.743 -1.310
C -0.206 0.664 -2.744
H -2.622 -1.564 0.371
C 0.704 0.147 -1.628
C -2.426 0.321 -3.706
H -3.198 0.298 -1.294
H -1.051 0.010 -5.357
N -0.485 -1.992 4.413
H 1.687 0.608 -1.744
C -1.742 0.785 1.220
H 4.367 2.025 2.006
H 1.732 2.409 0.755
C 0.766 -1.373 2.737
C 1.577 -2.106 3.583
N -0.489 -1.343 3.281
O 3.694 2.420 2.564
N 1.076 -0.861 1.489
C 0.072 0.587 -0.314